Conformers of OCOCOCc1ccc(C(F)(F)F)cc1, calculated (isolated molecules, atoms numbered as in the SMILES, hydrogens last, machine-learned potential, ±0.4 kJ/mol):

conformer	shape	ΔE (kJ/mol)
1	H17-O1-C2-O3 65°; O1-C2-O3-C4 -81°; C2-O3-C4-O5 67°; O3-C4-O5-C6 67°; C4-O5-C6-C7 68°; hydrogen bond O1-H···O5 2.22 Å	0.00
2	H17-O1-C2-O3 65°; O1-C2-O3-C4 71°; C2-O3-C4-O5 73°; O3-C4-O5-C6 68°; C4-O5-C6-C7 178°	2.73
3	H17-O1-C2-O3 65°; O1-C2-O3-C4 73°; C2-O3-C4-O5 71°; O3-C4-O5-C6 61°; C4-O5-C6-C7 -92°	3.37
4	H17-O1-C2-O3 -71°; O1-C2-O3-C4 -92°; C2-O3-C4-O5 60°; O3-C4-O5-C6 68°; C4-O5-C6-C7 -172°	6.72
5	H17-O1-C2-O3 73°; O1-C2-O3-C4 96°; C2-O3-C4-O5 -61°; O3-C4-O5-C6 -64°; C4-O5-C6-C7 -66°	8.81